**Conformers (calculated, gas phase, atoms numbered as in the SMILES, hydrogens last, ±0.4 kJ/mol)**

CS(=O)(=O)c1nsnc1/C=N\O:

conformer  shape                                                                                  relative energy (kJ/mol)
1          C1-S2-C5-N6 0°; N8-C9-C10-N11 0°; C10-N11-O12-H17 0°; hydrogen bond O12-H···N8 1.83 Å  0.0
2          C1-S2-C5-N6 35°; N8-C9-C10-N11 132°; C10-N11-O12-H17 171°                              0.7
3          C1-S2-C5-N6 -3°; N8-C9-C10-N11 -4°; C10-N11-O12-H17 -179°                              1.5
4          C1-S2-C5-N6 -78°; N8-C9-C10-N11 114°; C10-N11-O12-H17 -180°                            3.7

C=CCNC(=O)Cc1ccc(C(F)(F)F)cc1:

conformer  shape                                                                                      relative energy (kJ/mol)
1          C1-C2-C3-N4 -121°; C2-C3-N4-C5 -89°; C3-N4-C5-O6 -11°; N4-C5-C7-C8 -89°; C5-C7-C8-C9 -59°  0.0
2          C1-C2-C3-N4 119°; C2-C3-N4-C5 110°; C3-N4-C5-O6 7°; N4-C5-C7-C8 100°; C5-C7-C8-C9 63°      0.2
3          C1-C2-C3-N4 121°; C2-C3-N4-C5 92°; C3-N4-C5-O6 9°; N4-C5-C7-C8 58°; C5-C7-C8-C9 63°        0.2
4          C1-C2-C3-N4 121°; C2-C3-N4-C5 123°; C3-N4-C5-O6 -2°; N4-C5-C7-C8 -97°; C5-C7-C8-C9 120°    0.7
5          C1-C2-C3-N4 118°; C2-C3-N4-C5 140°; C3-N4-C5-O6 -5°; N4-C5-C7-C8 -94°; C5-C7-C8-C9 -60°    0.7

COC(=O)COc1occ(Cl)c1C=O:

conformer  shape                                                                                        relative energy (kJ/mol)
1          C1-O2-C3-O4 -6°; O2-C3-C5-O6 175°; C3-C5-O6-C7 70°; C5-O6-C7-O8 -178°; C10-C12-C13-O14 180°  0.0
2          C1-O2-C3-O4 6°; O2-C3-C5-O6 -10°; C3-C5-O6-C7 84°; C5-O6-C7-O8 170°; C10-C12-C13-O14 177°    5.4
3          C1-O2-C3-O4 0°; O2-C3-C5-O6 178°; C3-C5-O6-C7 66°; C5-O6-C7-O8 19°; C10-C12-C13-O14 2°       6.6

COC(=O)/C(O)=C/C(=O)C[S@@](C)=O:

conformer  shape                                                                                                                     relative energy (kJ/mol)
1          C1-O2-C3-O4 0°; O2-C3-C5-O6 3°; C3-C5-O6-H17 180°; C5-C7-C8-O9 1°; C7-C8-C10-S11 88°; hydrogen bond O6-H···O9 1.68 Å      0.0
2          C1-O2-C3-O4 0°; O2-C3-C5-O6 1°; C3-C5-O6-H17 180°; C5-C7-C8-O9 -1°; C7-C8-C10-S11 91°; hydrogen bond O6-H···O9 1.67 Å     0.0
3          C1-O2-C3-O4 0°; O2-C3-C5-O6 6°; C3-C5-O6-H17 -179°; C5-C7-C8-O9 0°; C7-C8-C10-S11 76°; hydrogen bond O6-H···O9 1.68 Å     2.5
4          C1-O2-C3-O4 1°; O2-C3-C5-O6 -177°; C3-C5-O6-H17 -179°; C5-C7-C8-O9 0°; C7-C8-C10-S11 66°; hydrogen bond O6-H···O9 1.69 Å  3.4

COC(=O)/C(O)=C\C(=O)C[S@@](C)=O:

conformer  shape                                                                                                                     relative energy (kJ/mol)
1          C1-O2-C3-O4 5°; O2-C3-C5-O6 -162°; C3-C5-O6-H17 -6°; C5-C7-C8-O9 42°; C7-C8-C10-S11 -78°; hydrogen bond O6-H···O4 2.02 Å  0.0
2          C1-O2-C3-O4 2°; O2-C3-C5-O6 179°; C3-C5-O6-H17 0°; C5-C7-C8-O9 110°; C7-C8-C10-S11 163°; hydrogen bond O6-H···O4 2.04 Å   0.4
3          C1-O2-C3-O4 3°; O2-C3-C5-O6 -173°; C3-C5-O6-H17 -3°; C5-C7-C8-O9 90°; C7-C8-C10-S11 -83°; hydrogen bond O6-H···O4 2.07 Å  2.4
4          C1-O2-C3-O4 -5°; O2-C3-C5-O6 159°; C3-C5-O6-H17 6°; C5-C7-C8-O9 -31°; C7-C8-C10-S11 -76°; hydrogen bond O6-H···O4 2.01 Å  3.4
5          C1-O2-C3-O4 -1°; O2-C3-C5-O6 2°; C3-C5-O6-H17 -2°; C5-C7-C8-O9 109°; C7-C8-C10-S11 -85°                                   5.4

c1nncc2c1C[C@H]1CCC[C@H]1C2:

conformer  shape                    relative energy (kJ/mol)
1          differs in other angles  0.0
2          differs in other angles  2.6
3          differs in other angles  6.0